## Conformers of CS(=O)(=O)C1=CCC[C@@H]1C=O, computed (isolated molecules, atoms numbered as in the SMILES, hydrogens last, ±0.1 kcal/mol)

conformer: shape, relative energy (kcal/mol)
1: C1-S2-C5-C6 100°; C8-C9-C10-O11 -111°, 0.00
2: C1-S2-C5-C6 -107°; C8-C9-C10-O11 2°, 0.21
3: C1-S2-C5-C6 119°; C8-C9-C10-O11 144°, 1.15